Computed enthalpies of isomers (gas phase, 298.15 K)

C5H5F2NO2 (±1.9 kJ/mol)

| isomer | enthalpy above the lowest of these (kJ/mol) |
| --- | --- |
| OCc1conc1C(F)F | 4.8 |
| OCc1cc(C(F)F)no1 | 0.0 |

C8H9F3O3 (±1 kJ/mol)

| isomer | enthalpy above the lowest of these (kJ/mol) |
| --- | --- |
| C=CO[C@H](/C=C\OC(F)(F)F)[C@H]1CO1 | 4.6 |
| C=CO[C@H](/C=C/OC(F)(F)F)[C@H]1CO1 | 3.9 |
| C=CO[C@H](/C=C/OC(F)(F)F)[C@@H]1CO1 | 3.4 |
| C=CO[C@H](/C=C\OC(F)(F)F)[C@@H]1CO1 | 0.0 |

C7H8BrN7O2 (±1.1 kJ/mol)

| isomer | enthalpy above the lowest of these (kJ/mol) |
| --- | --- |
| O=C(C[C@H](O)[C@H](Br)c1cnn[nH]1)n1ncnn1 | 0.3 |
| O=C(C[C@H](O)[C@@H](Br)c1cnn[nH]1)n1ncnn1 | 0.0 |

C12H16N6O2S2 (±4 kJ/mol)

| isomer | enthalpy above the lowest of these (kJ/mol) |
| --- | --- |
| C#CN[C@H](c1nc2c(nc1SC)NCO2)N(C)CS/C=N\O | 114.2 |
| CC(C)(C)c1nc2c(o1)SC[C@H]2CSc1nnnn1/C=N/O | 0.0 |

C10H10ClFO (±2 kJ/mol)

| isomer | enthalpy above the lowest of these (kJ/mol) |
| --- | --- |
| O/C(=C\c1ccc(F)cc1)CCCl | 12.9 |
| O=C[C@H](CCF)c1ccc(Cl)cc1 | 7.8 |
| O=C[C@H](CCCl)c1ccc(F)cc1 | 0.0 |

C4H7NO4S (±1.9 kJ/mol)

| isomer | enthalpy above the lowest of these (kJ/mol) |
| --- | --- |
| CS(=O)(=O)CC(=N)C(=O)O | 62.5 |
| N[C@H](C(=O)O)C(=O)OCS | 0.0 |